## Geometry, calculated (isolated molecules, Å, at the energy minimum)

24
C8H14O2
C 1.26 -0.71 -0.20
H -1.88 0.10 -0.80
C 0.36 -1.52 -1.12
O -2.12 1.51 2.18
H 0.88 -2.45 -1.40
H 1.47 -1.30 0.70
O 0.59 0.49 0.21
C -0.66 2.81 0.81
H -1.64 -2.34 -1.14
H 3.15 0.31 -0.17
H 2.34 0.32 -1.74
H -1.22 3.65 1.22
C -0.97 -1.82 -0.45
C -1.20 1.54 1.39
H 3.12 -1.16 -1.17
C -1.60 -0.53 0.05
H -2.50 -0.72 0.64
C -0.60 0.22 0.92
C 2.55 -0.28 -0.86
H -0.81 -2.49 0.40
H 0.40 2.90 1.05
H -0.74 2.79 -0.27
H -0.38 -0.37 1.81
H 0.20 -0.95 -2.04

Structure: CC(=O)[C@H]1CCC[C@@H](C)O1

21
C7H11FO2
H -1.06 1.07 2.08
H -2.03 1.78 -0.03
F -2.44 -0.07 -0.67
C -0.81 -1.02 1.60
H 1.78 1.90 -1.46
C 0.35 -0.41 -0.50
O -0.37 0.83 -0.55
C 1.67 -0.22 -1.24
H -1.39 -1.81 1.12
H 1.16 -0.16 1.45
H 2.80 0.96 -2.59
H 1.09 -1.83 0.90
H -0.22 -1.16 -1.07
H -0.69 -1.30 2.65
C 1.84 1.01 -2.09
C 0.54 -0.89 0.92
C -1.57 0.30 1.49
H 1.03 1.08 -2.81
O 2.52 -1.07 -1.13
H -2.59 0.21 1.86
C -1.61 0.78 0.06

Structure: CC(=O)[C@H]1CCC[C@H](F)O1

27
C8H14O4S
C 1.20 1.69 -0.55
H -0.80 1.71 2.28
C 0.51 -0.83 -2.84
H 0.89 -1.03 -3.84
H 0.64 3.25 0.85
H -1.35 1.79 0.60
C 1.27 0.17 -0.58
C -0.35 -0.02 1.11
O 2.76 -0.20 -2.36
C 1.61 -0.30 -1.98
H 1.56 1.93 1.56
S -1.91 -0.84 1.46
H -0.76 -2.86 1.82
H 0.36 -0.41 1.84
H 0.09 -1.74 -2.40
C -1.56 -2.54 1.16
O -2.14 -0.66 2.87
H -0.31 -0.11 -2.89
C 0.77 2.16 0.84
O -2.89 -0.41 0.51
H -2.48 -3.08 1.39
H 2.06 -0.18 0.10
C -0.53 1.48 1.25
H -1.29 -2.66 0.11
H 0.47 2.02 -1.29
O 0.02 -0.41 -0.19
H 2.17 2.09 -0.83

Structure: CC(=O)[C@H]1CCC[C@@H](S(C)(=O)=O)O1

26
C8H15NO2
H 0.89 -1.50 1.50
H 4.25 1.51 1.64
C -1.08 -1.89 0.66
C -1.64 -0.19 -1.09
C 0.47 -0.09 -0.04
C 0.03 -0.95 1.12
H -3.49 0.14 -2.12
H -3.09 1.38 -0.92
H 0.91 -0.73 -0.82
H 1.13 1.85 0.39
H -0.68 -2.60 -0.06
H -0.34 -0.29 1.91
O 3.18 -0.55 0.29
H -1.47 -2.47 1.50
C 3.69 1.74 0.74
C -2.68 0.73 -1.69
C 2.77 0.59 0.43
H 3.17 2.69 0.88
H -1.20 -0.82 -1.87
C -2.20 -1.08 0.01
H -2.69 -0.45 0.75
N 1.45 0.90 0.33
H 4.40 1.84 -0.08
O -0.60 0.65 -0.57
H -2.96 -1.74 -0.42
H -2.24 1.35 -2.47

Structure: CC(=O)N[C@H]1CCC[C@@H](C)O1